Tautomeric equilibria (calculated, isolated molecules, 298.15 K, from a machine-learned potential, ±0.02 eV)

tautomer A: tautomer B | ΔH (A to B) (eV) | ΔG (A to B) (eV)
CC(O)=NCNS(=O)(=O)c1cccc(C#N)c1: CC(=O)NCNS(=O)(=O)c1cccc(C#N)c1 | -0.702 | -0.685
C=C(O)NCNS(=O)(=O)c1cccc(C#N)c1: CC(=O)NCNS(=O)(=O)c1cccc(C#N)c1 | -1.066 | -1.103
CC(=O)OC1=COCC1=O: CC(=O)Oc1cocc1O | 0.096 | 0.125
C=C(O)OC1=COCC1=O: CC(=O)Oc1cocc1O | -0.966 | -0.990
C=C(O)Oc1cocc1O: CC(=O)Oc1cocc1O | -1.275 | -1.258
N#Cc1ccc(C(=N)O)cc1: N#Cc1ccc(C(N)=O)cc1 | -0.496 | -0.510
CC(C)COC(O)C(=O)N(C)C: CC(C)COC(=O)C(O)N(C)C | 0.092 | 0.115
CC(C)COC(O)=C(O)N(C)C: CC(C)COC(=O)C(O)N(C)C | -1.136 | -1.125
N#Cc1ccc(CC(=C(O)O)C(F)(F)F)cc1: N#Cc1ccc(CC(C(=O)O)C(F)(F)F)cc1 | -0.898 | -0.913
C=C(O)OC(C)Cc1ccc(C)cc1: CC(=O)OC(C)Cc1ccc(C)cc1 | -1.149 | -1.181
C=C(O)OCN(C)N=O: CC(=O)OCN(C)N=O | -1.181 | -1.211
CP(C)CC(=CO)N=O: CP(C)CC(C=O)=NO | -0.728 | -0.711
CP(C)CC(C=O)N=O: CP(C)CC(C=O)=NO | -1.009 | -0.953